Calculated isomers of C11H13F3O (gas phase, 298.15 K, from a machine-learned potential, ±3 kJ/mol)

| isomer | ΔH relative to the lowest isomer listed (kJ/mol) |
| --- | --- |
| FC(F)(F)OC#C[C@@H]1CC[C@H]2CCC[C@H]21 | 232.1 |
| OC[C@@H](CCc1ccccc1)C(F)(F)F | 17.0 |
| O[C@@H](CCc1ccccc1)CC(F)(F)F | 0.0 |
| CCCOCc1ccc(C(F)(F)F)cc1 | 57.0 |
| CC(C)(C)c1ccccc1OC(F)(F)F | 17.9 |
| FC(F)(F)OCCCCc1ccccc1 | 14.0 |